**Reaction enthalpies from bond strengths, calculated (isolated molecules, 298.15 K, bond dissociation enthalpies in kJ/mol, from a machine-learned potential, ±2 kJ/mol)**

C#CC(C)(C)CC(C)=O + chlorine (ClCl) -> C#CC(C)(C)Cl + CC(=O)CCl; broken C-C in C#CC(C)(C)CC(C)=O 291.2, Cl-Cl in chlorine (ClCl) 242.0; formed C-Cl in C#CC(C)(C)Cl 295.4, C-Cl in CC(=O)CCl 318.9; ΔH 533.2 - 614.3 = -81.1 kJ/mol

C#CC(C)(C)CCN + hydrogen bromide (Br) -> C#CC(C)(C)CBr + methylamine (CN); broken C-C in C#CC(C)(C)CCN 347.3, Br-H in hydrogen bromide (Br) 364.7; formed C-Br in C#CC(C)(C)CBr 302.4, C-H in methylamine (CN) 387.8; ΔH 712.0 - 690.2 = 21.8 kJ/mol

C#CC(C)(C)CF + hydrogen chloride (Cl) -> C#CC(C)(Cl)CF + methane (C); broken C-C in C#CC(C)(C)CF 328.0, Cl-H in hydrogen chloride (Cl) 431.1; formed C-Cl in C#CC(C)(Cl)CF 294.4, C-H in methane (C) 438.0; ΔH 759.1 - 732.4 = 26.7 kJ/mol